Enthalpies of isomers, calculated (gas phase, 298.15 K, ±0.9 kJ/mol)

C14H18O2:

isomer: ΔH relative to the lowest isomer listed (kJ/mol)
C=CO[C@@H](/C=C/Cc1ccccc1)COC: 0.0
C=CO[C@@H](/C=C\Cc1ccccc1)COC: 4.8

C12H16:

CC/C=C/c1cccc(CC)c1: 0.0
CC/C=C\c1cccc(CC)c1: 7.6

C5H7Cl:

C=C/C=C/CCl: 0.0
ClCC1=CCC1: 42.8
CC#CCCCl: 46.8

C13H22:

C(=C\C1CCCC1)/C1CCCCC1: 0.0
C(=C/C1CCCC1)/C1CCCCC1: 5.2

C9H12F2N2S:

FC(F)[C@@H]1CNC[C@H]1Cc1ccsn1: 0.0
FC(F)[C@@H]1CNC[C@@H]1Cc1ccsn1: 9.4

C8H15NO2:

C1CC[C@@H]2CNCO[C@@H]2OC1: 0.0
C1CC[C@@H]2CNCO[C@H]2OC1: 17.8

C9H12O:

C#C[C@@H]1CC[C@H]([C@H]2CO2)C1: 0.0
C#C[C@@H]1CC[C@@H]([C@@H]2CO2)C1: 0.3
C#C[C@@H]1CC[C@@H]([C@H]2CO2)C1: 0.6
C#C[C@@H]1CC[C@H]([C@@H]2CO2)C1: 0.8

C6H9FO2:

C=C(F)CO/C=C/CO: 0.0
C=C(F)CO/C=C\CO: 4.8